Calculated conformers of C=C(CO/C=C/Br)SC (gas phase, atoms numbered as in the SMILES, hydrogens last, machine-learned potential, ±0.4 kJ/mol):

| conformer | shape | ΔE (kJ/mol) |
| --- | --- | --- |
| 1 | C1-C2-C3-O4 137°; C2-C3-O4-C5 -72°; C3-O4-C5-C6 0°; C1-C2-S8-C9 143° | 0.0 |
| 2 | C1-C2-C3-O4 -9°; C2-C3-O4-C5 -180°; C3-O4-C5-C6 -2°; C1-C2-S8-C9 111° | 1.8 |
| 3 | C1-C2-C3-O4 -104°; C2-C3-O4-C5 -178°; C3-O4-C5-C6 0°; C1-C2-S8-C9 147° | 1.9 |
| 4 | C1-C2-C3-O4 125°; C2-C3-O4-C5 -66°; C3-O4-C5-C6 161°; C1-C2-S8-C9 150° | 3.8 |